# Reaction thermochemistry, calculated (gas phase, 298.15 K, ±3 kJ/mol)

{"reaction": "CC(C)(C)c1ncc2nc(S(=O)(=O)c3cnccn3)nnc2n1 + chlorine, ClCl -> CC(C)(C)c1nc(Cl)c2nc(S(=O)(=O)c3cnccn3)nnc2n1 + hydrogen chloride, Cl", "type": "chlorination of the aromatic ring", "reaction_enthalpy_kj_per_mol": -121.9, "gibbs_energy_of_reaction_kj_per_mol": -118.9}
{"reaction": "CPc1ccccc1 + chlorine, ClCl -> CPc1ccccc1Cl + hydrogen chloride, Cl", "type": "chlorination of the aromatic ring", "reaction_enthalpy_kj_per_mol": -124.5, "gibbs_energy_of_reaction_kj_per_mol": -121.4}
{"reaction": "CC(=O)Nc1cc(OC(C)=O)ccn1 + chlorine, ClCl -> CC(=O)Nc1cc(OC(C)=O)c(Cl)cn1 + hydrogen chloride, Cl", "type": "chlorination of the aromatic ring", "reaction_enthalpy_kj_per_mol": -113.6, "gibbs_energy_of_reaction_kj_per_mol": -110.8}
{"reaction": "C=CCCC(C=C)c1ccc(OC)cc1 + 1,3-butadiene, C=CC=C -> C=CC(CCC1CC=CCC1)c1ccc(OC)cc1", "type": "Diels-Alder reaction with 1,3-butadiene", "reaction_enthalpy_kj_per_mol": -161.8, "gibbs_energy_of_reaction_kj_per_mol": -98.7}
{"reaction": "[SiH3]c1ccc(-c2ccccc2)[nH]1 + chlorine, ClCl -> [SiH3]c1ccc(-c2cccc(Cl)c2)[nH]1 + hydrogen chloride, Cl", "type": "chlorination of the aromatic ring", "reaction_enthalpy_kj_per_mol": -123.1, "gibbs_energy_of_reaction_kj_per_mol": -120.9}
{"reaction": "COc1coc(Cl)n1 + nitric acid, O[N+](=O)[O-] -> COc1nc(Cl)oc1[N+](=O)[O-] + water, O", "type": "nitration of the aromatic ring with nitric acid", "reaction_enthalpy_kj_per_mol": -94.4, "gibbs_energy_of_reaction_kj_per_mol": -88.5}
{"reaction": "ClCC=COCc1ccc(Cl)cc1 + chlorine, ClCl -> ClCC=COCc1ccc(Cl)cc1Cl + hydrogen chloride, Cl", "type": "chlorination of the aromatic ring", "reaction_enthalpy_kj_per_mol": -121.5, "gibbs_energy_of_reaction_kj_per_mol": -117.5}
{"reaction": "COC(=O)c1cnc(C(N)=O)cn1 + water, O -> COC(=O)c1cnc(C(=O)O)cn1 + ammonia, N", "type": "hydrolysis of the C(=O)-N bond", "reaction_enthalpy_kj_per_mol": 20.0, "gibbs_energy_of_reaction_kj_per_mol": 21.6}
{"reaction": "CN(C)CCCOP(=O)(O)O + chlorine, ClCl -> CN(CCl)CCCOP(=O)(O)O + hydrogen chloride, Cl", "type": "chlorination of a saturated carbon", "reaction_enthalpy_kj_per_mol": -111.1, "gibbs_energy_of_reaction_kj_per_mol": -109.2}
{"reaction": "SC#Cc1c(Cl)ncn1CCn1cnnn1 + hydrogen, [H][H] -> SC=Cc1c(Cl)ncn1CCn1cnnn1", "type": "hydrogenation of the C#C bond to C=C", "reaction_enthalpy_kj_per_mol": -164.2, "gibbs_energy_of_reaction_kj_per_mol": -127.2}
{"reaction": "Cc1cccc(NCBr)c1 + chlorine, ClCl -> Cc1cccc(NCBr)c1Cl + hydrogen chloride, Cl", "type": "chlorination of the aromatic ring", "reaction_enthalpy_kj_per_mol": -128.9, "gibbs_energy_of_reaction_kj_per_mol": -123.0}
{"reaction": "CCc1cc2ccc([N+](=O)[O-])cc2o1 + chlorine, ClCl -> CC(Cl)c1cc2ccc([N+](=O)[O-])cc2o1 + hydrogen chloride, Cl", "type": "chlorination of a saturated carbon", "reaction_enthalpy_kj_per_mol": -114.9, "gibbs_energy_of_reaction_kj_per_mol": -111.9}